# Enthalpies of isomers, calculated (gas phase, 298.15 K, ±0.01 eV)

## C4H9OPS

isomer: ΔH relative to the lowest isomer listed (eV)
CP(C)[C@@H]1O[C@H]1S: 0.000
CP(C)[C@@H]1O[C@@H]1S: 0.003

## C12H25N

CC[C@@H]1C[C@H](CN)C[C@H](C(C)C)C1: 0.000
CC[C@@H]1C[C@@H](CN)C[C@@H](C(C)C)C1: 0.070
CC[C@@H]1C[C@@H](CN)C[C@H](C(C)C)C1: 0.075

## C10H9N5O2

CC(=O)Nc1ccc(/N=N/c2ncno2)cc1: 0.000
CC(=O)Nc1ccc(/N=N\c2ncno2)cc1: 0.484

## C9H19NO3S

CCO[C@@H]1C[C@@](NC)(OCC)S[C@H]1O: 0.000
CCO[C@@H]1C[C@](NC)(OCC)S[C@H]1O: 0.019
CCO[C@@H]1C[C@@](NC)(OCC)S[C@@H]1O: 0.022
CCO[C@@H]1C[C@](NC)(OCC)S[C@@H]1O: 0.053